**Conformers, computed (isolated molecules, atoms numbered as in the SMILES, hydrogens last, ±0.1 kcal/mol)**

C=C(C)CC(C)=N

conformer	shape	ΔE (kcal/mol)
1	C1-C2-C4-C5 -104°; C2-C4-C5-C6 -161°	0.00
2	C1-C2-C4-C5 -112°; C2-C4-C5-C6 73°	0.26
3	C1-C2-C4-C5 119°; C2-C4-C5-C6 -64°	0.44
4	C1-C2-C4-C5 -12°; C2-C4-C5-C6 -81°	1.16
5	C1-C2-C4-C5 78°; C2-C4-C5-C6 57°	2.07

C=C[C@](C)(CC)Oc1c2cccc(C(=O)O)c2cc2cncnc12

conformer	shape	ΔE (kcal/mol)
1	C1-C2-C3-C4 8°; C2-C3-C5-C6 67°; C2-C3-O7-C8 -120°; C3-O7-C8-C9 104°; C12-C13-C14-O15 169°	0.00
2	C1-C2-C3-C4 123°; C2-C3-C5-C6 -175°; C2-C3-O7-C8 11°; C3-O7-C8-C9 -112°; C12-C13-C14-O15 170°	0.47
3	C1-C2-C3-C4 -2°; C2-C3-C5-C6 65°; C2-C3-O7-C8 -61°; C3-O7-C8-C9 -99°; C12-C13-C14-O15 167°	0.53
4	C1-C2-C3-C4 -117°; C2-C3-C5-C6 -59°; C2-C3-O7-C8 -130°; C3-O7-C8-C9 -105°; C12-C13-C14-O15 -169°	0.79
5	C1-C2-C3-C4 20°; C2-C3-C5-C6 -58°; C2-C3-O7-C8 -87°; C3-O7-C8-C9 -102°; C12-C13-C14-O15 -169°	1.01

CC(C)(C)CCCBr

conformer	shape	ΔE (kcal/mol)
1	C1-C2-C5-C6 -59°; C2-C5-C6-C7 -180°; C5-C6-C7-Br8 68°	0.00
2	C1-C2-C5-C6 180°; C2-C5-C6-C7 180°; C5-C6-C7-Br8 180°	0.00
3	C1-C2-C5-C6 54°; C2-C5-C6-C7 -97°; C5-C6-C7-Br8 179°	1.71
4	C1-C2-C5-C6 67°; C2-C5-C6-C7 95°; C5-C6-C7-Br8 67°	1.84
5	C1-C2-C5-C6 -81°; C2-C5-C6-C7 64°; C5-C6-C7-Br8 59°	2.21